Calculated acidities (isolated molecules, 298.15 K, ±0.02 eV)

CC#CC=C(O)COC(C)=O:

ion formed: atom; deprotonation enthalpy (eV)
CC#CC=C([O-])COC(C)=O: O; 14.946
[CH2-]C(=O)OCC(O)=CC#CC: C; 15.317

CC(=O)C=C(O)CC(C)C:

CC(=O)C=C([O-])CC(C)C: O; 14.881